Electron affinities of radicals (calculated, gas phase, 298.15 K, machine-learned potential, ±0.5 kcal/mol)

{"radical": "C#CCC[CH]C#N", "anion": "C#CCC[CH-]C#N", "electron_affinity_kcal_per_mol": 37.1}
{"radical": "C=CC[N]C=CSC", "anion": "C=CC[N-]C=CSC", "electron_affinity_kcal_per_mol": 37.4}
{"radical": "CC(=O)[C]1CC1N(C)C", "anion": "CC(=O)[C-]1CC1N(C)C", "electron_affinity_kcal_per_mol": 42.0}
{"radical": "[CH2]C(=O)C1CC1N(C)C", "anion": "[CH2-]C(=O)C1CC1N(C)C", "electron_affinity_kcal_per_mol": 43.7}
{"radical": "C=C(C)CC(C)[CH]C=O", "anion": "C=C(C)CC(C)[CH-]C=O", "electron_affinity_kcal_per_mol": 44.0}
{"radical": "CCC1=C[N]C=C1", "anion": "CCc1cc[n-]c1", "electron_affinity_kcal_per_mol": 48.2}
{"radical": "[O]C1CCN(F)C1", "anion": "[O-]C1CCN(F)C1", "electron_affinity_kcal_per_mol": 51.6}
{"radical": "C=C[CH]C(=O)CC(N)=O", "anion": "C=C[CH-]C(=O)CC(N)=O", "electron_affinity_kcal_per_mol": 55.6}
{"radical": "C=CCC(=O)[CH]C(N)=O", "anion": "C=CCC(=O)[CH-]C(N)=O", "electron_affinity_kcal_per_mol": 67.0}
{"radical": "[C]#CC1(C)CCCCC1", "anion": "[C-]#CC1(C)CCCCC1", "electron_affinity_kcal_per_mol": 68.7}
{"radical": "[C]#CCCCC#N", "anion": "[C-]#CCCCC#N", "electron_affinity_kcal_per_mol": 76.1}
{"radical": "C=CCC(=O)CC([NH])=O", "anion": "C=CCC(=O)CC([NH-])=O", "electron_affinity_kcal_per_mol": 76.3}